Geometry, computed (isolated molecules, Å, at the energy minimum)

NC[C@H]1CC[C@H](C(N)=O)[C@@H]([N+](=O)[O-])C1, C8H15N3O3

Rotational constants (GHz): 1.042, 0.473, 0.368

29
C8H15N3O3
H 1.5067 -0.1135 -2.3404
H 1.7723 -1.1029 -0.9237
H -3.8465 -2.4092 0.9621
C 1.1251 0.8883 -0.4845
H -2.3155 -2.6070 -1.0040
N 0.4433 1.7757 1.7470
O 3.4909 0.5994 -0.2019
O 0.0686 2.8238 1.2311
H 0.5193 1.6734 -0.9400
C 1.0996 -0.3634 -1.3605
C -0.9150 -1.2443 -0.1291
H -2.9716 -1.0090 -0.6688
H -1.3088 -0.2172 1.7300
N -2.8621 -2.1931 1.0319
C 2.5588 1.3742 -0.3054
H 1.9110 3.3142 -0.1413
H -2.4033 -3.0345 1.3562
C -0.3068 -0.9331 -1.4915
N 2.7123 2.7233 -0.2742
H 3.6170 3.0754 -0.0154
H 1.1550 -0.1366 1.4211
H -1.5292 0.7737 0.2850
H -0.9513 -0.2142 -2.0086
H -0.2984 -2.0119 0.3560
C -2.3276 -1.7946 -0.2675
C 0.5138 0.5513 0.8727
H -0.2829 -1.8353 -2.1051
C -0.9012 0.0049 0.7451
O 0.7264 1.6423 2.9238

NC[C@H]1CC[C@@H](C(N)=O)[C@H]([N+](=O)[O-])C1, C8H15N3O3

Rotational constants (GHz): 0.943, 0.538, 0.428

29
C8H15N3O3
O 1.2852 1.5641 -2.6073
H -0.3182 -0.9348 -2.0997
H -1.3093 -1.6771 2.0051
C -0.6849 -0.4854 -1.1781
C -0.2937 0.1896 1.6533
C 0.8690 2.3073 1.0020
C 0.2791 0.6079 -0.7317
N 0.5742 3.5856 0.6514
H 0.0641 -3.8050 -1.4069
O 1.8756 2.0036 1.6141
C 0.4168 -2.4155 0.0522
C -0.8387 -1.5585 -0.0998
H -1.6541 -0.0224 -1.3746
H -1.1246 1.7405 0.4038
H -0.1413 3.7645 -0.0302
N 0.3407 1.6243 -1.8416
O -0.5804 2.4304 -1.9281
H 0.2561 -3.1109 0.8847
H -0.6477 0.6595 2.5712
H 1.2712 -1.7956 0.3264
H 0.6973 -0.2059 1.8752
H 1.2986 0.2366 -0.6562
C -0.1574 1.2646 0.5752
H -2.2556 -0.4985 1.1151
H 1.2898 4.2770 0.7903
H -1.6428 -2.2268 -0.4238
C -1.2514 -0.9165 1.2244
H 1.6434 -3.5248 -1.1578
N 0.7389 -3.0778 -1.2084

NC[C@H]1CC[C@@H](C(N)=O)[C@@H]([N+](=O)[O-])C1, C8H15N3O3

Rotational constants (GHz): 0.986, 0.527, 0.418

29
C8H15N3O3
C -0.6655 0.6894 1.4591
O 0.4781 2.5520 -0.6559
O 1.3919 -0.9956 -2.6462
H 0.5677 -0.6271 3.3947
H 2.3936 -2.2930 3.0217
C 0.0335 -0.6581 1.3217
N 1.6098 -2.2122 2.3893
N 0.1958 -0.8352 -2.5059
H -0.7198 -1.4545 1.4041
C -0.1408 1.8878 -1.4669
C 0.6981 -0.7721 -0.0498
C -1.0740 0.7448 -1.0737
H -1.1187 -1.3917 -1.0260
C 1.0473 -0.8640 2.4376
H -1.8858 0.7109 -1.8005
N -0.0674 2.1198 -2.8027
H 1.4508 0.0117 -0.1557
O -0.6206 -0.8168 -3.4235
H 0.6217 2.7773 -3.1210
H -0.4813 1.4887 -3.4650
H 0.0835 1.4810 1.4533
H -1.1927 0.7367 2.4140
C -0.3581 -0.6147 -1.1183
H 1.2009 -1.7314 -0.1462
H -2.4969 0.2339 0.4303
C -1.6622 0.9334 0.3287
H -2.0751 1.9390 0.4030
H 0.9215 -2.8879 2.6950
H 1.8645 -0.1523 2.3047

C1CC[C@H]2OCC[C@]23CCCN[C@@H]3C1, C12H21NO

Rotational constants (GHz): 0.887, 0.766, 0.488

35
C12H21NO
H -2.4955 -1.2490 -0.5075
C -1.2386 2.2859 0.9499
C -0.8255 -2.5844 -0.6175
H 1.6394 -1.5122 -1.3430
H -0.6403 0.5024 1.9742
C 0.3930 0.5222 0.0874
C -0.1850 1.2470 1.3147
H 2.5827 -2.1678 -0.0227
H 1.4691 1.0242 -1.7141
H -2.8601 0.9082 0.6555
C -0.7472 -0.0352 -0.7757
H 0.8786 2.4481 -0.8634
H -1.4912 -3.4071 -0.3484
H -1.6929 2.6917 1.8550
H -0.7850 3.1183 0.4100
H 1.1593 -0.8536 1.5875
H -3.0140 2.4016 -0.2728
H 3.4724 1.6196 -0.5286
C 1.2990 1.4555 -0.7256
H 0.6274 1.7007 1.8856
H 2.5638 2.2054 0.8711
H -0.3167 -0.3495 -1.7310
C 0.5524 -2.8598 -0.0292
N -1.6492 1.0753 -1.1019
C -2.3003 1.6527 0.0693
H -2.3489 0.7435 -1.7529
H 0.4574 -3.0026 1.0522
C -1.4539 -1.2661 -0.1751
O 2.6731 0.1524 0.6535
H -1.4818 -1.2199 0.9167
C 1.4142 -0.5293 0.5723
C 2.5835 1.4521 0.0780
C 1.5981 -1.7773 -0.2825
H 0.9188 -3.8061 -0.4312
H -0.7565 -2.5868 -1.7100

C1CC[C@@H]2NCCC[C@]23CCO[C@@H]3C1, C12H21NO

Rotational constants (GHz): 1.050, 0.654, 0.528

35
C12H21NO
C 0.0838 1.0294 1.3515
C 2.0452 -1.2755 -1.7877
C -1.0565 -0.8365 2.1615
C 0.0294 -0.1751 -0.9798
H -2.0335 -0.8659 1.6674
H 0.8445 -1.7937 1.8844
H -2.6474 2.7945 0.1516
C 2.6610 -1.2870 -0.4024
H 0.1739 -1.4253 -2.5717
H -3.2264 1.0046 -1.3696
H -0.7262 2.9693 1.4458
C -2.0912 1.8586 0.2319
H 0.4002 0.7512 -1.4535
C -0.6741 2.1790 0.6950
H -0.3058 -2.1858 0.6076
O -0.6860 0.5050 2.4381
C -1.4871 -0.2192 -1.1588
H -1.7414 1.7788 -1.8804
H 2.3830 -2.1309 -2.3723
H 2.3982 0.8070 -0.0166
H 2.3651 -0.3608 -2.3128
H -1.1426 -1.3568 3.1137
H 2.4691 -0.1722 1.4418
H -0.0790 2.5782 -0.1324
C 2.0817 -0.1468 0.4208
H 0.9774 1.4651 1.8073
H 3.7456 -1.1921 -0.4701
H 2.4400 -2.2434 0.0758
C -2.1752 1.1384 -1.1057
H -1.6860 -0.6543 -2.1424
C 0.5456 -0.1708 0.4779
H -1.9321 -0.9060 -0.4371
H -2.5882 1.2748 1.0096
N 0.5968 -1.3435 -1.6570
C 0.0380 -1.3925 1.2689

COC(=O)[C@]1([C@H](O)S)CCC[C@H](O)[C@H]1NC(=O)CO, C11H19NO6S

Rotational constants (GHz): 0.444, 0.270, 0.230

38
C11H19NO6S
S 1.1895 3.0000 -1.9109
O -1.2815 -2.0665 1.9341
H 3.6714 -1.0385 0.8353
H 3.6407 -0.5381 -1.6365
H 1.2564 -1.0331 -2.0222
H -2.5321 -0.1811 -3.4945
C -0.9047 0.4738 -1.5565
H -2.8630 -2.1598 3.1569
C 0.7293 2.0183 -0.4333
C -2.6452 -0.3104 2.7917
H 3.2375 0.8812 -0.7028
C -2.4024 -0.9055 -2.6961
C 0.3234 -0.3618 0.4174
H -3.3112 0.2701 2.1482
H -0.9451 1.0301 1.3852
H 1.6617 0.5614 -2.6263
H 2.4879 -2.0113 -0.0233
C 0.4384 0.5506 -0.8343
H -1.0780 2.6109 -0.3344
H 1.2895 4.1397 -1.2194
C -1.5024 -0.8581 1.9568
C 1.5598 -0.0313 -1.7174
H 0.0780 -1.3626 0.0533
O -3.3451 -1.3568 3.3992
H 1.5813 2.0379 0.2385
H 1.9199 0.4996 1.5873
C 2.8864 -0.1177 -0.9715
O -0.3245 2.6216 0.2766
H -2.2293 0.3673 3.5434
O 1.4883 -1.3215 2.3159
H -3.1902 -0.7769 -1.9589
H -2.3998 -1.9164 -3.0847
H 0.7498 -1.9246 2.1637
O -1.1183 -0.7333 -2.0758
C 2.7411 -0.9885 0.2708
C 1.6403 -0.4808 1.1904
O -1.7144 1.3715 -1.6307
N -0.7836 0.0407 1.2648